## Computed bond dissociation enthalpies of CN(C)C(O)S (isolated molecules, 298.15 K, some bonds left out, ±0.4 kcal/mol)

{"bond": "C-H", "radicals_formed": "[CH2]N(C)C(O)S + hydrogen atom, [H]", "bond_dissociation_enthalpy_kcal_per_mol": 93.6}
{"bond": "C-H", "radicals_formed": "CN(C)[C](O)S + hydrogen atom, [H]", "bond_dissociation_enthalpy_kcal_per_mol": 91.9}
{"bond": "C-O", "radicals_formed": "CN(C)[CH]S + hydroxyl radical, [OH]", "bond_dissociation_enthalpy_kcal_per_mol": 89.6}
{"bond": "S-H", "radicals_formed": "CN(C)C(O)[S] + hydrogen atom, [H]", "bond_dissociation_enthalpy_kcal_per_mol": 88.6}
{"bond": "C-N", "radicals_formed": "methyl radical, [CH3] + C[N]C(O)S", "bond_dissociation_enthalpy_kcal_per_mol": 78.6}
{"bond": "C-N", "radicals_formed": "C[N]C + O[CH]S", "bond_dissociation_enthalpy_kcal_per_mol": 77.5}
{"bond": "C-S", "radicals_formed": "CN(C)[CH]O + sulfanyl radical, [SH]", "bond_dissociation_enthalpy_kcal_per_mol": 70.3}